## Isomers (computed, gas phase, 298.15 K)

### C13H17BrClF3N2O (±0.3 kcal/mol)

isomer: relative enthalpy (kcal/mol)
CO[C@H]1N[C@H]1/C(Br)=C\[C@@H]1[C@H]2[C@H](CN[C@H]1Cl)C[C@@H]2C(F)(F)F: 0.0
CO[C@H]1N[C@H]1/C(Br)=C/[C@@H]1[C@@H]2[C@@H](CN[C@H]1Cl)C[C@H]2C(F)(F)F: 0.9
CO[C@H]1N[C@H]1/C(Br)=C\[C@@H]1[C@@H]2[C@@H](CN[C@H]1Cl)C[C@H]2C(F)(F)F: 2.0
CO[C@H]1N[C@H]1/C(Br)=C\[C@@H]1[C@H]2[C@H](CN[C@@H]1Cl)C[C@@H]2C(F)(F)F: 4.1

### C12H12N2OS (±0.7 kcal/mol)

S=C(NCc1ccccc1)Nc1ccco1: 0.0
OC[C@H]1CSc2nnc3ccccc3c2C1: 5.8
C[C@H](CNO)c1scc2c(C#N)cccc12: 29.5

### C11H17N5OS (±0.3 kcal/mol)

c1nnc(N[C@]23CCCC[C@H]2N[C@H]2NCS[C@H]23)o1: 0.0
c1nnc(N[C@]23CCCC[C@@H]2N[C@H]2NCS[C@H]23)o1: 0.6
c1nnc(N[C@]23CCCC[C@H]2N[C@@H]2NCS[C@H]23)o1: 13.0
c1nnc(N[C@]23CCCC[C@H]2N[C@H]2NCS[C@@H]23)o1: 13.1

### C14H17N5OSi (±0.3 kcal/mol)

CC(=O)c1nc([Si](C)(C)C)cnc1/C=C/c1cncnn1: 0.0
CC(=O)c1nc([Si](C)(C)C)cnc1/C=C\c1cncnn1: 3.5

### C10H10O2 (±0.2 kcal/mol)

C/C=C/c1cccc(C(=O)O)c1: 0.0
C/C=C\c1cccc(C(=O)O)c1: 1.9

### C8H11N (±0.4 kcal/mol)

C=C[C@H]1CC[C@@H](C#N)C1: 0.0
C=C(C)[C@H]1CC[C@@H]1C#N: 14.0
C=C[C@H]1CC[C@@H]1CC#N: 16.6
C=CC[C@H]1CC[C@@H]1C#N: 17.5
CC/C=C/[C@H]1C[C@@H]1C#N: 18.8
N#C[C@H]1CC[C@@H]1C1CC1: 23.3